Tautomeric equilibria, calculated (isolated molecules, 298.15 K, from a machine-learned potential, ±2 kJ/mol):

tautomer A,tautomer B,ΔH (A to B) (kJ/mol),ΔG (A to B) (kJ/mol),B at equilibrium (%)
C=C(O)N1CC(O)CCC1C(=N)O,CC(=O)N1CC(O)CCC1C(N)=O,-161.5,-162.2,>99
CC(=O)N1CC(O)CCC1C(=N)O,CC(=O)N1CC(O)CCC1C(N)=O,-51.2,-53.3,>99
C=C(O)N1CC(O)CCC1C(N)=O,CC(=O)N1CC(O)CCC1C(N)=O,-110.3,-112.1,>99
C=C(O)N1CC(O)CCC1=C(N)O,CC(=O)N1CC(O)CCC1C(N)=O,-204.0,-201.5,>99
C=C(O)N1CC(OC(F)(F)F)COC1F,CC(=O)N1CC(OC(F)(F)F)COC1F,-95.1,-97.4,>99
C=C(O)N1CC2CCCCC2O1,CC(=O)N1CC2CCCCC2O1,-92.9,-95.3,>99